## Electron affinities of radicals, calculated (isolated molecules, 298.15 K, from a machine-learned potential, ±0.5 kcal/mol)

radical,anion,electron affinity (kcal/mol)
COC1CCCC(C[NH])N1,COC1CCCC(C[NH-])N1,24.7
COC1CCC[C](C(N)=O)N1,COC1CCC[C-](C(N)=O)N1,28.0
COC1CCCC(C2CC2)[N]1,COC1CCCC(C2CC2)[N-]1,28.9
COC1CCCC(C(C)C)[N]1,COC1CCCC(C(C)C)[N-]1,29.0
COC1CCC[C](S(C)(=O)=O)N1,COC1CCC[C-](S(C)(=O)=O)N1,31.4
COC1CCCC(CN)[N]1,COC1CCCC(CN)[N-]1,32.2
COC1CCCC(Cc2ccccc2)[N]1,COC1CCCC(Cc2ccccc2)[N-]1,33.2
COC1CCCC(O)[N]1,COC1CCCC(O)[N-]1,35.9
COC1CCCC(SC)[N]1,COC1CCCC(SC)[N-]1,36.1
COC1CCCC(NC(C)=O)[N]1,COC1CCCC(NC(C)=O)[N-]1,38.5
[CH2]C(=O)NC1CCCC(OC)N1,[CH2-]C(=O)NC1CCCC(OC)N1,38.8
COC1CCCC(C(N)=O)[N]1,COC1CCCC(C(N)=O)[N-]1,40.4
[CH2]C(=O)OC1CCCC(OC)N1,[CH2-]C(=O)OC1CCCC(OC)N1,45.5
COC1CCCC(S(C)(=O)=O)[N]1,COC1CCCC(S(C)(=O)=O)[N-]1,47.4
COC1CCCC([O])N1,COC1CCCC([O-])N1,49.8
[CH2]S(=O)(=O)C1CCCC(OC)N1,[CH2-]S(=O)(=O)C1CCCC(OC)N1,51.7
COC1CCCC([N]C(C)=O)N1,COC1CCCC([N-]C(C)=O)N1,67.1
COC1CCCC(C([NH])=O)N1,COC1CCCC(C([NH-])=O)N1,71.2